## Conformers (calculated, gas phase, atoms numbered as in the SMILES, hydrogens last, from a machine-learned potential, ±0.4 kJ/mol)

### OCCn1cnnn1

| conformer | shape | ΔE (kJ/mol) |
| --- | --- | --- |
| 1 | H9-O1-C2-C3 60°; O1-C2-C3-N4 -73°; C2-C3-N4-C5 -137°; hydrogen bond O1-H···N8 2.14 Å | 0.0 |
| 2 | H9-O1-C2-C3 -167°; O1-C2-C3-N4 67°; C2-C3-N4-C5 -75° | 1.9 |
| 3 | H9-O1-C2-C3 -171°; O1-C2-C3-N4 -177°; C2-C3-N4-C5 110° | 9.0 |

### OCCn1nnc(F)c1S

| conformer | shape | ΔE (kJ/mol) |
| --- | --- | --- |
| 1 | H11-O1-C2-C3 -168°; O1-C2-C3-N4 66°; C2-C3-N4-N5 83°; C7-C9-S10-H16 -120° | 0.0 |
| 2 | H11-O1-C2-C3 64°; O1-C2-C3-N4 -73°; C2-C3-N4-N5 31°; C7-C9-S10-H16 100°; hydrogen bond O1-H···N5 2.12 Å | 0.6 |
| 3 | H11-O1-C2-C3 -165°; O1-C2-C3-N4 65°; C2-C3-N4-N5 86°; C7-C9-S10-H16 60° | 5.2 |
| 4 | H11-O1-C2-C3 76°; O1-C2-C3-N4 66°; C2-C3-N4-N5 87°; C7-C9-S10-H16 -104° | 5.9 |
| 5 | H11-O1-C2-C3 89°; O1-C2-C3-N4 -60°; C2-C3-N4-N5 -79°; C7-C9-S10-H16 -65° | 6.3 |

### OCCn1nnc(OCC[C@@H](Oc2nsnc2Cl)OC(F)(F)F)n1

| conformer | shape | ΔE (kJ/mol) |
| --- | --- | --- |
| 1 | H25-O1-C2-C3 55°; O1-C2-C3-N4 -72°; C2-C3-N4-N5 56°; N6-C7-O8-C9 3°; C7-O8-C9-C10 -121°; hydrogen bond O1-H···N5 2.20 Å | 0.0 |
| 2 | H25-O1-C2-C3 -56°; O1-C2-C3-N4 72°; C2-C3-N4-N5 131°; N6-C7-O8-C9 1°; C7-O8-C9-C10 -179°; hydrogen bond O1-H···N24 2.14 Å | 11.1 |
| 3 | H25-O1-C2-C3 56°; O1-C2-C3-N4 -73°; C2-C3-N4-N5 -130°; N6-C7-O8-C9 -3°; C7-O8-C9-C10 -179°; hydrogen bond O1-H···N24 2.15 Å | 11.6 |
| 4 | H25-O1-C2-C3 177°; O1-C2-C3-N4 -180°; C2-C3-N4-N5 -108°; N6-C7-O8-C9 6°; C7-O8-C9-C10 76° | 16.8 |
| 5 | H25-O1-C2-C3 -77°; O1-C2-C3-N4 -179°; C2-C3-N4-N5 -105°; N6-C7-O8-C9 3°; C7-O8-C9-C10 176° | 16.8 |

### OCCn1nnnc1C#C[C@@H]1CCCCCO1

| conformer | shape | ΔE (kJ/mol) |
| --- | --- | --- |
| 1 | H18-O1-C2-C3 62°; O1-C2-C3-N4 -72°; C2-C3-N4-N5 37°; hydrogen bond O1-H···N5 2.13 Å | 0.0 |
| 2 | H18-O1-C2-C3 57°; O1-C2-C3-N4 -72°; C2-C3-N4-N5 48°; hydrogen bond O1-H···N5 2.15 Å | 0.1 |
| 3 | H18-O1-C2-C3 59°; O1-C2-C3-N4 -73°; C2-C3-N4-N5 43°; hydrogen bond O1-H···N5 2.14 Å | 1.9 |
| 4 | H18-O1-C2-C3 60°; O1-C2-C3-N4 -73°; C2-C3-N4-N5 42°; hydrogen bond O1-H···N5 2.15 Å | 5.2 |
| 5 | H18-O1-C2-C3 -133°; O1-C2-C3-N4 89°; C2-C3-N4-N5 158°; hydrogen bond O1-H···O17 1.92 Å | 7.0 |

### OCCn1nnnc1Cl

| conformer | shape | ΔE (kJ/mol) |
| --- | --- | --- |
| 1 | H10-O1-C2-C3 66°; O1-C2-C3-N4 -72°; C2-C3-N4-N5 28°; hydrogen bond O1-H···N5 2.16 Å | 0.0 |
| 2 | H10-O1-C2-C3 -165°; O1-C2-C3-N4 65°; C2-C3-N4-N5 75° | 3.8 |
| 3 | H10-O1-C2-C3 70°; O1-C2-C3-N4 58°; C2-C3-N4-N5 81° | 7.1 |
| 4 | H10-O1-C2-C3 175°; O1-C2-C3-N4 178°; C2-C3-N4-N5 84° | 7.9 |
| 5 | H10-O1-C2-C3 -79°; O1-C2-C3-N4 -180°; C2-C3-N4-N5 88° | 10.2 |

### OCN(C(F)(F)F)[C@@]1(NO)CC[C@@H]2NCNC[C@@H]2C1

| conformer | shape | ΔE (kJ/mol) |
| --- | --- | --- |
| 1 | H20-O1-C2-N3 65°; O1-C2-N3-C4 -98°; C2-N3-C4-F5 168°; C2-N3-C8-N9 100°; N3-C8-N9-O10 -68°; N3 on C8 axial; N9 on C8 equatorial; N14 on C13 axial; C17 on C18 equatorial; C12 on C13 equatorial; C19 on C18 axial | 0.0 |
| 2 | H20-O1-C2-N3 -68°; O1-C2-N3-C4 -71°; C2-N3-C4-F5 -147°; C2-N3-C8-N9 -48°; N3-C8-N9-O10 -85° | 8.4 |
| 3 | H20-O1-C2-N3 -62°; O1-C2-N3-C4 117°; C2-N3-C4-F5 -54°; C2-N3-C8-N9 -99°; N3-C8-N9-O10 53°; N3 on C8 equatorial; N9 on C8 axial; N14 on C13 equatorial; C17 on C18 axial; C12 on C13 axial; C19 on C18 equatorial | 8.9 |
| 4 | H20-O1-C2-N3 -43°; O1-C2-N3-C4 -72°; C2-N3-C4-F5 -48°; C2-N3-C8-N9 -104°; N3-C8-N9-O10 70°; N3 on C8 equatorial; N9 on C8 axial; N14 on C13 equatorial; C17 on C18 axial; C12 on C13 axial; C19 on C18 equatorial; hydrogen bond O1-H···O10 2.01 Å | 9.4 |
| 5 | H20-O1-C2-N3 80°; O1-C2-N3-C4 -63°; C2-N3-C4-F5 95°; C2-N3-C8-N9 62°; N3-C8-N9-O10 77°; N3 on C8 equatorial; N9 on C8 axial; N14 on C13 equatorial; C17 on C18 axial; C12 on C13 axial; C19 on C18 equatorial | 10.1 |